## Vibrations (computed, gas phase, harmonic)

### C[S@](=O)Cc1cccc(CCl)c1, C9H11ClOS

Frequencies (harmonic, cm-1): 25, 30, 64, 97, 118, 206, 221, 248, 281, 304, 329, 383, 405, 447, 505, 575, 616, 662, 696, 710, 732, 766, 819, 868, 906, 914, 934, 948, 959, 988, 998, 1018, 1103, 1114, 1163, 1174, 1187, 1197, 1247, 1280, 1306, 1332, 1337, 1349, 1449, 1454, 1472, 1485, 1496, 1526, 1636, 1658, 3043, 3056, 3097, 3117, 3148, 3158, 3159, 3161, 3179, 3199, 3214
Zero-point energy: 4.914 eV
Entropy at 298.15 K (vibrations below 60 cm^-1 counted as 60): 465.4 J/(mol K)
Rotational constants (GHz): 1.210, 0.403, 0.342

### C#Cc1nc([C@H](C)[C@H](C)[C@@H](F)[C@H]2CS2)c(CO)cc1C, C16H20FNOS

Frequencies (harmonic, cm-1): 23, 29, 45, 62, 68, 77, 90, 107, 113, 119, 155, 174, 182, 192, 209, 224, 236, 264, 273, 282, 295, 318, 357, 371, 407, 426, 437, 465, 476, 488, 544, 556, 604, 642, 654, 661, 672, 691, 719, 740, 742, 815, 828, 839, 895, 925, 928, 941, 978, 981, 1004, 1017, 1039, 1059, 1064, 1066, 1082, 1091, 1108, 1115, 1145, 1155, 1182, 1195, 1200, 1224, 1242, 1263, 1290, 1306, 1312, 1348, 1353, 1361, 1378, 1397, 1404, 1416, 1418, 1421, 1436, 1443, 1469, 1488, 1488, 1500, 1504, 1508, 1512, 1515, 1523, 1596, 1643, 2165, 3026, 3034, 3042, 3043, 3047, 3075, 3091, 3103, 3108, 3110, 3116, 3122, 3127, 3130, 3131, 3158, 3180, 3226, 3459, 3832
Zero-point energy: 8.922 eV
Entropy at 298.15 K (vibrations below 60 cm^-1 counted as 60): 642.3 J/(mol K)
Rotational constants (GHz): 0.501, 0.169, 0.138

### C#Cc1nc([C@H](C)[C@H](C)[C@@H](F)[C@@H]2CS2)c(CO)cc1C, C16H20FNOS

Frequencies (harmonic, cm-1): 20, 28, 44, 58, 65, 79, 86, 107, 114, 136, 156, 164, 182, 195, 211, 224, 252, 258, 277, 290, 321, 325, 342, 366, 405, 412, 431, 452, 475, 491, 530, 572, 607, 642, 649, 661, 667, 697, 719, 740, 746, 807, 833, 840, 903, 926, 928, 958, 970, 978, 994, 1017, 1039, 1052, 1059, 1066, 1069, 1089, 1104, 1113, 1135, 1178, 1181, 1195, 1196, 1221, 1241, 1262, 1290, 1305, 1312, 1343, 1352, 1365, 1380, 1389, 1403, 1414, 1416, 1421, 1442, 1444, 1468, 1488, 1488, 1499, 1504, 1508, 1516, 1516, 1521, 1596, 1643, 2165, 3026, 3038, 3040, 3043, 3057, 3080, 3092, 3103, 3111, 3114, 3119, 3120, 3127, 3130, 3136, 3158, 3178, 3233, 3460, 3834
Zero-point energy: 8.923 eV
Entropy at 298.15 K (vibrations below 60 cm^-1 counted as 60): 641.3 J/(mol K)
Rotational constants (GHz): 0.457, 0.183, 0.143

### C#Cc1nc([C@H](C)[C@@H](C)[C@H](F)[C@H]2CS2)c(CO)cc1C, C16H20FNOS

Frequencies (harmonic, cm-1): 17, 30, 36, 53, 70, 75, 105, 111, 115, 136, 147, 160, 190, 195, 209, 220, 237, 250, 273, 287, 331, 338, 349, 364, 389, 412, 426, 443, 468, 491, 523, 575, 604, 638, 650, 659, 669, 692, 704, 737, 748, 791, 825, 845, 902, 929, 931, 954, 965, 992, 997, 1023, 1032, 1050, 1060, 1067, 1073, 1088, 1107, 1118, 1144, 1162, 1182, 1194, 1212, 1221, 1230, 1251, 1288, 1304, 1311, 1337, 1364, 1368, 1389, 1398, 1406, 1408, 1418, 1419, 1437, 1444, 1465, 1488, 1489, 1499, 1503, 1505, 1509, 1511, 1527, 1597, 1640, 2165, 3041, 3042, 3045, 3047, 3052, 3071, 3077, 3093, 3109, 3114, 3118, 3130, 3132, 3135, 3142, 3177, 3191, 3232, 3462, 3844
Zero-point energy: 8.921 eV
Entropy at 298.15 K (vibrations below 60 cm^-1 counted as 60): 639.5 J/(mol K)
Rotational constants (GHz): 0.352, 0.236, 0.193

### CCCC(=O)OP(=O)(O)O, C4H9O5P

Frequencies (harmonic, cm-1): 41, 48, 76, 108, 111, 221, 247, 247, 283, 316, 361, 373, 434, 452, 476, 540, 586, 724, 753, 803, 887, 906, 915, 965, 984, 1069, 1069, 1128, 1135, 1144, 1192, 1262, 1335, 1341, 1359, 1422, 1427, 1462, 1501, 1510, 1518, 1788, 3038, 3045, 3061, 3080, 3098, 3118, 3125, 3700, 3856
Zero-point energy: 3.945 eV
Entropy at 298.15 K (vibrations below 60 cm^-1 counted as 60): 447.1 J/(mol K)
Rotational constants (GHz): 3.094, 0.524, 0.502

### CC[C@H]1CCC[C@@H](SC2(NO)CCCCCC2)CC1, C16H31NOS

Frequencies (harmonic, cm-1): 22, 29, 45, 81, 84, 97, 121, 141, 156, 195, 208, 215, 232, 252, 263, 276, 291, 297, 317, 326, 339, 359, 368, 399, 426, 440, 457, 474, 496, 536, 558, 589, 600, 630, 691, 757, 763, 781, 800, 835, 838, 860, 863, 866, 878, 894, 901, 956, 959, 980, 983, 997, 1005, 1016, 1023, 1031, 1046, 1060, 1085, 1096, 1100, 1106, 1111, 1129, 1139, 1143, 1173, 1191, 1202, 1216, 1232, 1232, 1235, 1250, 1258, 1273, 1302, 1308, 1311, 1318, 1324, 1324, 1345, 1361, 1366, 1368, 1375, 1380, 1385, 1388, 1395, 1398, 1400, 1404, 1406, 1415, 1422, 1436, 1476, 1487, 1488, 1489, 1490, 1491, 1494, 1495, 1498, 1503, 1506, 1508, 1511, 1514, 1515, 2989, 3014, 3017, 3018, 3018, 3023, 3024, 3025, 3026, 3028, 3031, 3039, 3043, 3046, 3058, 3059, 3063, 3064, 3066, 3069, 3073, 3075, 3078, 3079, 3083, 3085, 3092, 3116, 3119, 3443, 3558
Zero-point energy: 12.485 eV
Entropy at 298.15 K (vibrations below 60 cm^-1 counted as 60): 603.7 J/(mol K)
Rotational constants (GHz): 0.753, 0.156, 0.148